Computed reaction energies (gas phase, 298.15 K, from a machine-learned potential, ±0.6 kcal/mol)

| reaction | type | heat of reaction (kcal/mol) | ΔG (kcal/mol) | log10 K |
| --- | --- | --- | --- | --- |
| CC(=O)NCC=CCO + methane (C) → allyl alcohol (C=CCO) + CCNC(C)=O | exchange of groups with methane | 6.5 | 2.7 | -2.0 |
| CC(=O)NCC=CCO + chlorine (ClCl) → O=C(CCl)NCC=CCO + hydrogen chloride (Cl) | chlorination of a saturated carbon | -26.8 | -25.6 | 18.8 |
| CC(=O)NCC=CCO + water (O) → acetic acid (CC(=O)O) + NCC=CCO | hydrolysis of the C(=O)-N bond | 7.6 | 4.7 | -3.4 |
| CC(=O)NCC=CCO + hydrogen ([H][H]) → CC(=O)NCCCCO | hydrogenation of the C=C bond | -30.5 | -21.4 | 15.7 |
| CC(=O)NCC=CCO + water (O) → CC(=O)NCC(O)CCO | addition of water to the C=C bond | -13.9 | -2.7 | 2.0 |
| CC(=O)NCC=CCO → CC(=O)NCC=CC=O + hydrogen ([H][H]) | loss of hydrogen from the alcohol | 16.0 | 5.9 | -4.4 |
| CC(=O)NCC=CCO + methane (C) → CC=CCO + N-methylacetamide (CNC(C)=O) | exchange of groups with methane | 5.7 | 1.2 | -0.9 |
| CC(=O)NCC=CCO + hydrogen bromide (Br) → CC(=O)NCC(Br)CCO | addition of hydrogen bromide to the C=C bond | -18.4 | -8.3 | 6.1 |